Enthalpies of homolysis, computed (gas phase, 298.15 K, some bonds left out, ±0.5 kcal/mol):

OB(O)Cc1ncns1:

bond: radicals formed | enthalpy of homolysis (kcal/mol)
- B-O: hydroxyl radical ([OH]) + O[B]Cc1ncns1 | 147.4
- C-H: OB(O)Cc1n[c]ns1 + hydrogen atom ([H]) | 113.8
- O-H: [O]B(O)Cc1ncns1 + hydrogen atom ([H]) | 113.3
- C-C: [CH2]B(O)O + [c]1ncns1 | 103.7
- C-B: O[B]O + [CH2]c1ncns1 | 94.8
- C-H: OB(O)[CH]c1ncns1 + hydrogen atom ([H]) | 86.2

OB(O)Cn1ncc(F)c1Br:

- B-O: hydroxyl radical ([OH]) + O[B]Cn1ncc(F)c1Br | 155.0
- C-F: OB(O)Cn1nc[c]c1Br + fluorine atom ([F]) | 126.9
- O-H: [O]B(O)Cn1ncc(F)c1Br + hydrogen atom ([H]) | 120.8
- C-H: OB(O)Cn1n[c]c(F)c1Br + hydrogen atom ([H]) | 119.2
- C-B: O[B]O + [CH2]n1ncc(F)c1Br | 101.5
- C-N: [CH2]B(O)O + FC1=C(Br)[N]N=C1 | 89.9
- C-H: OB(O)[CH]n1ncc(F)c1Br + hydrogen atom ([H]) | 87.5
- C-Br: OB(O)Cn1[c]c(F)cn1 + bromine atom ([Br]) | 87.3

OB(O)N(O)c1nnno1:

- B-O: hydroxyl radical ([OH]) + O[B]N(O)c1nnno1 | 150.9
- O-H: [O]B(O)N(O)c1nnno1 + hydrogen atom ([H]) | 121.6
- B-N: O[B]O + O[N]c1nnno1 | 108.1
- O-H: [O]N(B(O)O)c1nnno1 + hydrogen atom ([H]) | 84.3
- N-O: OB(O)[N]c1nnno1 + hydroxyl radical ([OH]) | 66.2

OB(O)N1CCC1:

- B-O: hydroxyl radical ([OH]) + O[B]N1CCC1 | 144.4
- B-N: O[B]O + C1C[N]C1 | 117.8
- O-H: [O]B(O)N1CCC1 + hydrogen atom ([H]) | 115.4
- C-H: OB(O)N1C[CH]C1 + hydrogen atom ([H]) | 101.2
- C-H: OB(O)N1[CH]CC1 + hydrogen atom ([H]) | 93.2